Computed bonds broken and formed (isolated molecules, 298.15 K, bond dissociation enthalpies in kJ/mol, ±2 kJ/mol)

CSc1nc2ccc(C(C)=O)cc2[nH]1 + F (hydrogen fluoride) → CC(=O)F + CSc1nc2ccccc2[nH]1: ΔH 5 kJ/mol
  broken: C-C in CSc1nc2ccc(C(C)=O)cc2[nH]1 417, F-H in F (hydrogen fluoride) 570
  formed: C-F in CC(=O)F 509, C-H in CSc1nc2ccccc2[nH]1 473

CSc1nc2ccc(C(C)C)cc2[nH]1 + [H][H] (hydrogen) → CSc1nc2ccccc2[nH]1 + CCC (propane): ΔH -28 kJ/mol
  broken: C-C in CSc1nc2ccc(C(C)C)cc2[nH]1 422, H-H in [H][H] (hydrogen) 435
  formed: C-H in CSc1nc2ccccc2[nH]1 473, C-H in CCC (propane) 412